**Computed interaction energies of COCOCCl and acetamide (CC(N)=O), O···H (gas phase, molecules kept rigid in the shapes that they have in contact, zero with the same shapes far apart, machine-learned potential, ±0.4 kJ/mol)**

{"distance_angstrom": 1.58, "energy_kj_per_mol": -13}
{"distance_angstrom": 1.78, "energy_kj_per_mol": -31}
{"distance_angstrom": 1.98, "energy_kj_per_mol": -35}
{"distance_angstrom": 2.18, "energy_kj_per_mol": -33}
{"distance_angstrom": 2.38, "energy_kj_per_mol": -29}
{"distance_angstrom": 2.68, "energy_kj_per_mol": -22}
{"distance_angstrom": 2.98, "energy_kj_per_mol": -17}
{"distance_angstrom": 3.48, "energy_kj_per_mol": -11}
{"distance_angstrom": 3.98, "energy_kj_per_mol": -8}
{"distance_angstrom": 4.98, "energy_kj_per_mol": -4}
{"distance_angstrom": 5.98, "energy_kj_per_mol": -2}
{"distance_angstrom": 7.98, "energy_kj_per_mol": -1}